# Bonds broken and formed, computed (isolated molecules, 298.15 K, bond dissociation enthalpies in kJ/mol, ±2 kJ/mol)

COCOC(=O)C(O)Cl + water (O) → methyl hydroperoxide (COO) + COC(=O)C(O)Cl: ΔH 269.6 kJ/mol
  broken: O-C in COCOC(=O)C(O)Cl 377.6, O-H in water (O) 496.4
  formed: O-O in methyl hydroperoxide (COO) 184.3, C-H in COC(=O)C(O)Cl 420.1

O=[N+]([O-])OCCOc1ccccc1 + hydrogen ([H][H]) → ethyl nitrate (CCO[N+](=O)[O-]) + phenol (Oc1ccccc1): ΔH -84.9 kJ/mol
  broken: C-O in O=[N+]([O-])OCCOc1ccccc1 277.1, H-H in hydrogen ([H][H]) 435.4
  formed: C-H in ethyl nitrate (CCO[N+](=O)[O-]) 430.8, O-H in phenol (Oc1ccccc1) 366.6

COC=CB(O)O + hydrogen peroxide (OO) → water (O) + OCOC=CB(O)O: ΔH -290.1 kJ/mol
  broken: H-C in COC=CB(O)O 408.8, O-O in hydrogen peroxide (OO) 209.5
  formed: H-O in water (O) 496.4, C-O in OCOC=CB(O)O 412.0

COCC1NC(=O)C1c1ccc(C(F)(F)F)cc1 + hydrogen ([H][H]) → COCC1CC(=O)N1 + trifluoromethylbenzene (FC(F)(F)c1ccccc1): ΔH -24.7 kJ/mol
  broken: C-C in COCC1NC(=O)C1c1ccc(C(F)(F)F)cc1 438.5, H-H in hydrogen ([H][H]) 435.4
  formed: C-H in COCC1CC(=O)N1 425.5, C-H in trifluoromethylbenzene (FC(F)(F)c1ccccc1) 473.1